Computed electron affinities of radicals (gas phase, 298.15 K, machine-learned potential, ±0.5 kcal/mol):

| radical | anion | electron affinity (kcal/mol) |
| --- | --- | --- |
| C#CCC(CC(C)=O)OC([CH2])=O | C#CCC(CC(C)=O)OC([CH2-])=O | 49.2 |
| C#CCC(CC([CH2])=O)OC(C)=O | C#CCC(CC([CH2-])=O)OC(C)=O | 51.0 |
| [CH2]C(=O)c1cccc(OCS(C)(=O)=O)c1 | [CH2-]C(=O)c1cccc(OCS(C)(=O)=O)c1 | 51.8 |
| C#CCC([CH]C(C)=O)OC(C)=O | C#CCC([CH-]C(C)=O)OC(C)=O | 52.8 |
| CC(=O)c1nc([S])c[nH]1 | CC(=O)c1nc([S-])c[nH]1 | 54.2 |
| CC(=O)c1cccc(O[CH]S(C)(=O)=O)c1 | CC(=O)c1cccc(O[CH-]S(C)(=O)=O)c1 | 57.3 |
| [CH2]S(=O)(=O)c1cccc(CCBr)c1 | [CH2-]S(=O)(=O)c1cccc(CCBr)c1 | 58.1 |
| CSC1=CC(C(C)(C)C)=N[N]1 | CSc1cc(C(C)(C)C)n[n-]1 | 63.0 |
| [CH2]S(=O)(=O)COc1cccc(C(C)=O)c1 | [CH2-]S(=O)(=O)COc1cccc(C(C)=O)c1 | 64.5 |
| CC(=O)C1=NC(S)=C[N]1 | CC(=O)c1nc(S)c[n-]1 | 72.4 |
| [C]#CCC(CC(C)=O)OC(C)=O | [C-]#CCC(CC(C)=O)OC(C)=O | 77.6 |
| COC[N]S(=O)(=O)c1cccc(C=O)c1 | COC[N-]S(=O)(=O)c1cccc(C=O)c1 | 82.9 |